## Tautomers, calculated (isolated molecules, 298.15 K, ±1.2 to 3 kJ/mol)

| tautomer A | tautomer B | ΔH (A to B) (kJ/mol) | ΔG (A to B) (kJ/mol) |
| --- | --- | --- | --- |
| CC(=O)CN=CCS(C)(=O)=O | C=C(O)CN=CCS(C)(=O)=O | 48 | 50 |
| CC(=O)CN=CCS(C)(=O)=O | CC(O)=CN=CCS(C)(=O)=O | 7 | 9 |
| O=[N+]([O-])C1CO1 | [O-][N+](O)=C1CO1 | 135 | 131 |
| CCCC(=O)CBr | CCCC(O)=CBr | 29 | 30 |
| CCCC(=O)CBr | CCC=C(O)CBr | 35 | 35 |
| CC(C)CC(=O)Nc1cccc(C(=O)O)c1 | CC(C)CC(O)=Nc1cccc(C(=O)O)c1 | 48 | 48 |
| CC(C)CC(=O)Nc1cccc(C(=O)O)c1 | CC(C)C=C(O)Nc1cccc(C(=O)O)c1 | 105 | 104 |